Enthalpies of isomers of C5H12O2S2, computed (gas phase, 298.15 K, ±1.7 kJ/mol)

| isomer | enthalpy above the lowest of these (kJ/mol) |
| --- | --- |
| CC(C)(CS)S(C)(=O)=O | 0 |
| C[C@H](S)CCS(C)(=O)=O | 5 |
| CC(C)(S)CS(C)(=O)=O | 5 |
| CS(=O)(=O)CCCCS | 15 |
| C[S@@](=O)CCC[S@](C)=O | 127 |
| COCCSC[S@](C)=O | 129 |